Effects of one substituent (computed, gas phase, 298.15 K, ±0.03 eV):

**Bond dissociation enthalpy**

substituent: molecule; product; bond dissociation enthalpy (eV)
- dimethylphosphino: CP(C)C(N)C(=O)NCCc1ccccc1; CP(C)C([NH])C(=O)NCCc1ccccc1 + [H]; 4.313
- tert-butyl: CC(C)(C)C(N)C(=O)NCCc1ccccc1; CC(C)(C)C([NH])C(=O)NCCc1ccccc1 + [H]; 4.338
- methoxy: COC(N)C(=O)NCCc1ccccc1; COC([NH])C(=O)NCCc1ccccc1 + [H]; 4.344
- isopropyl: CC(C)C(N)C(=O)NCCc1ccccc1; CC(C)C([NH])C(=O)NCCc1ccccc1 + [H]; 4.349
- methyl: CC(N)C(=O)NCCc1ccccc1; CC([NH])C(=O)NCCc1ccccc1 + [H]; 4.371
- aminomethyl: NCC(N)C(=O)NCCc1ccccc1; [NH]C(CN)C(=O)NCCc1ccccc1 + [H]; 4.375
- hydroxymethyl: NC(CO)C(=O)NCCc1ccccc1; [NH]C(CO)C(=O)NCCc1ccccc1 + [H]; 4.380
- methylsulfonyl: CS(=O)(=O)C(N)C(=O)NCCc1ccccc1; CS(=O)(=O)C([NH])C(=O)NCCc1ccccc1 + [H]; 4.390
- vinyl: C=CC(N)C(=O)NCCc1ccccc1; C=CC([NH])C(=O)NCCc1ccccc1 + [H]; 4.402
- carboxy: NC(C(=O)O)C(=O)NCCc1ccccc1; [NH]C(C(=O)O)C(=O)NCCc1ccccc1 + [H]; 4.412
- fluoro: NC(F)C(=O)NCCc1ccccc1; [NH]C(F)C(=O)NCCc1ccccc1 + [H]; 4.416
- hydroxy: NC(O)C(=O)NCCc1ccccc1; [NH]C(O)C(=O)NCCc1ccccc1 + [H]; 4.420
- formyl: NC(C=O)C(=O)NCCc1ccccc1; [NH]C(C=O)C(=O)NCCc1ccccc1 + [H]; 4.428
- acetyl: CC(=O)C(N)C(=O)NCCc1ccccc1; CC(=O)C([NH])C(=O)NCCc1ccccc1 + [H]; 4.433
- acetamido: CC(=O)NC(N)C(=O)NCCc1ccccc1; CC(=O)NC([NH])C(=O)NCCc1ccccc1 + [H]; 4.482
- bromo: NC(Br)C(=O)NCCc1ccccc1; [NH]C(Br)C(=O)NCCc1ccccc1 + [H]; 4.513
- acetoxy: CC(=O)OC(N)C(=O)NCCc1ccccc1; CC(=O)OC([NH])C(=O)NCCc1ccccc1 + [H]; 4.517
- chloro: NC(Cl)C(=O)NCCc1ccccc1; [NH]C(Cl)C(=O)NCCc1ccccc1 + [H]; 4.529
- methoxycarbonyl: COC(=O)C(N)C(=O)NCCc1ccccc1; COC(=O)C([NH])C(=O)NCCc1ccccc1 + [H]; 4.539
- nitro: NC(C(=O)NCCc1ccccc1)[N+](=O)[O-]; [NH]C(C(=O)NCCc1ccccc1)[N+](=O)[O-] + [H]; 4.562

**Deprotonation enthalpy**

substituent: molecule; product; deprotonation enthalpy (eV)
- methylsulfonyl: C#CCC(O)CS(C)(=O)=O; C#CCC([O-])CS(C)(=O)=O; 15.254
- carbamoyl: C#CCC(O)CC(N)=O; C#CCC([O-])CC(N)=O; 15.278
- cyano: C#CCC(O)CC#N; C#CCC([O-])CC#N; 15.475
- bromo: C#CCC(O)CBr; C#CCC([O-])CBr; 15.589
- trifluoromethyl: C#CCC(O)CC(F)(F)F; C#CCC([O-])CC(F)(F)F; 15.657
- chloro: C#CCC(O)CCl; C#CCC([O-])CCl; 15.671
- acetyl: C#CCC(O)CC(C)=O; C#CCC([O-])CC(C)=O; 15.675
- formyl: C#CCC(O)CC=O; C#CCC([O-])CC=O; 15.747
- phenyl: C#CCC(O)Cc1ccccc1; C#CCC([O-])Cc1ccccc1; 15.788
- fluoro: C#CCC(O)CF; C#CCC([O-])CF; 15.812
- acetoxy: C#CCC(O)COC(C)=O; C#CCC([O-])COC(C)=O; 15.815
- methoxycarbonyl: C#CCC(O)CC(=O)OC; C#CCC([O-])CC(=O)OC; 15.846
- tert-butyl: C#CCC(O)CC(C)(C)C; C#CCC([O-])CC(C)(C)C; 15.851
- ethynyl: C#CCC(O)CC#C; C#CCC([O-])CC#C; 15.865
- amino: C#CCC(O)CN; C#CCC([O-])CN; 15.883
- isopropyl: C#CCC(O)CC(C)C; C#CCC([O-])CC(C)C; 15.935
- dimethylamino: C#CCC(O)CN(C)C; C#CCC([O-])CN(C)C; 15.978
- ethyl: C#CCC(O)CCC; C#CCC([O-])CCC; 15.983
- methyl: C#CCC(O)CC; C#CCC([O-])CC; 16.005
- methoxy: C#CCC(O)COC; C#CCC([O-])COC; 16.028

**Imine formation with methylamine with CN**

substituent: molecule; product; reaction enthalpy (eV)
- trifluoromethoxy: C=C(C)CC(C=O)OC(F)(F)F; C=C(C)CC(C=NC)OC(F)(F)F + O; -0.279
- cyclopropyl: C=C(C)CC(C=O)C1CC1; C=C(C)CC(C=NC)C1CC1 + O; -0.251
- propargyl: C#CCC(C=O)CC(=C)C; C#CCC(C=NC)CC(=C)C + O; -0.230
- 4-pyridyl: C=C(C)CC(C=O)c1ccncc1; C=C(C)CC(C=NC)c1ccncc1 + O; -0.224
- 4-methylphenyl: C=C(C)CC(C=O)c1ccc(C)cc1; C=C(C)CC(C=NC)c1ccc(C)cc1 + O; -0.206
- H: C=C(C)CCC=O; C=C(C)CCC=NC + O; -0.188